Conformers (computed, gas phase, atoms numbered as in the SMILES, hydrogens last, ±0.1 kcal/mol)

**C[C@H](CC(=O)O)OC(=O)CC(F)(F)F**

conformer,shape,ΔE (kcal/mol)
1,C1-C2-C3-C4 174°; C2-C3-C4-O5 -14°; C3-C4-O6-H21 178°; C1-C2-O7-C8 -84°; C2-O7-C8-O9 1°,0.00
2,C1-C2-C3-C4 176°; C2-C3-C4-O5 -15°; C3-C4-O6-H21 178°; C1-C2-O7-C8 -85°; C2-O7-C8-O9 5°,0.11
3,C1-C2-C3-C4 176°; C2-C3-C4-O5 -25°; C3-C4-O6-H21 179°; C1-C2-O7-C8 -87°; C2-O7-C8-O9 6°,0.28
4,C1-C2-C3-C4 72°; C2-C3-C4-O5 9°; C3-C4-O6-H21 -178°; C1-C2-O7-C8 -80°; C2-O7-C8-O9 -4°,0.72
5,C1-C2-C3-C4 71°; C2-C3-C4-O5 7°; C3-C4-O6-H21 -179°; C1-C2-O7-C8 -83°; C2-O7-C8-O9 2°,0.74

**C[C@H](CC(=O)O)OC(=O)CC1CC1**

conformer,shape,ΔE (kcal/mol)
1,C1-C2-C3-C4 70°; C2-C3-C4-O5 10°; C3-C4-O6-H20 -178°; C1-C2-O7-C8 -159°; C2-O7-C8-O9 -2°,0.00
2,C1-C2-C3-C4 70°; C2-C3-C4-O5 10°; C3-C4-O6-H20 -178°; C1-C2-O7-C8 -160°; C2-O7-C8-O9 -1°,0.02
3,C1-C2-C3-C4 70°; C2-C3-C4-O5 10°; C3-C4-O6-H20 -178°; C1-C2-O7-C8 -80°; C2-O7-C8-O9 -2°,0.44
4,C1-C2-C3-C4 -67°; C2-C3-C4-O5 82°; C3-C4-O6-H20 178°; C1-C2-O7-C8 -163°; C2-O7-C8-O9 3°,0.64
5,C1-C2-C3-C4 174°; C2-C3-C4-O5 -22°; C3-C4-O6-H20 178°; C1-C2-O7-C8 -83°; C2-O7-C8-O9 2°,0.83

**C[C@H](CC(=O)O)OC(=O)C[C@H]1CO1**

conformer,shape,ΔE (kcal/mol)
1,C1-C2-C3-C4 175°; C2-C3-C4-O5 -22°; C3-C4-O6-H20 178°; C1-C2-O7-C8 -84°; C2-O7-C8-O9 3°,0.00
2,C1-C2-C3-C4 175°; C2-C3-C4-O5 -20°; C3-C4-O6-H20 178°; C1-C2-O7-C8 -83°; C2-O7-C8-O9 0°,0.12
3,C1-C2-C3-C4 174°; C2-C3-C4-O5 -23°; C3-C4-O6-H20 178°; C1-C2-O7-C8 -82°; C2-O7-C8-O9 1°,0.65
4,C1-C2-C3-C4 177°; C2-C3-C4-O5 -11°; C3-C4-O6-H20 179°; C1-C2-O7-C8 -88°; C2-O7-C8-O9 7°,0.67
5,C1-C2-C3-C4 69°; C2-C3-C4-O5 10°; C3-C4-O6-H20 -179°; C1-C2-O7-C8 -81°; C2-O7-C8-O9 -2°,0.67